Calculated geometry (isolated molecules, Å, at the energy minimum)

33
C15H17N
C -0.122 0.334 -0.013
H 2.130 -2.144 -0.984
H -0.848 1.866 -1.365
H 1.168 -1.347 1.915
H 2.271 -0.622 -2.981
H 2.486 -0.496 -0.489
C 0.680 0.718 -2.404
N -2.338 0.834 1.078
C 0.337 -1.672 1.283
H 0.331 2.256 0.840
H 3.181 3.481 -2.179
H -3.734 -0.859 3.635
H -4.084 1.075 2.145
H 0.250 0.821 -3.404
C -1.851 -1.406 2.730
C 1.656 1.806 -2.283
H -0.312 -1.648 -0.718
C -1.260 0.074 0.947
C 0.832 1.297 0.710
C -2.998 -0.625 2.880
C 1.722 -1.133 -0.938
C 0.439 -1.097 -0.135
H 0.316 -2.762 1.298
H 1.750 1.471 0.157
C -0.494 0.836 -1.401
C -3.196 0.465 2.043
C 1.380 -0.658 -2.354
H -1.318 0.225 -1.779
H 1.089 0.920 1.701
H 0.701 -1.390 -2.799
C 2.472 2.693 -2.236
C -0.962 -1.049 1.735
H -1.677 -2.264 3.367
SMILES: C#C[C@H]1CC[C@H]2Cc3cccnc3[C@]2(C)C1

33
C15H17N
H 3.099 2.009 1.955
H -1.494 0.848 -1.374
H 1.124 -3.012 0.325
H -2.749 0.563 0.712
H -2.511 -1.185 0.569
C -0.867 -1.181 -1.834
H -0.624 -2.922 0.316
H 0.097 -1.332 1.914
H -0.521 4.316 1.878
H 0.178 -3.067 -1.988
H 2.166 -0.380 -0.095
H 2.391 -0.810 1.596
C -0.916 -0.965 -3.279
C 1.371 3.304 1.979
H -2.072 -0.349 2.059
H -1.812 -1.645 -1.533
C 0.282 -2.371 0.052
H 1.219 -1.671 -1.776
C -0.690 -0.009 0.436
C 1.301 1.045 1.255
H -0.956 -0.602 -5.517
C -2.090 -0.264 0.973
C 0.333 -1.087 0.873
C -0.063 1.238 1.016
C 0.012 3.390 1.703
N -0.719 2.374 1.220
C 0.278 -2.123 -1.451
C -0.702 0.152 -1.097
C 1.693 -0.360 0.891
C -0.932 -0.771 -4.470
C 2.041 2.103 1.748
H 1.892 4.165 2.371
H 0.240 0.598 -1.429
SMILES: C#C[C@H]1CC[C@H]2Cc3cccnc3[C@@]2(C)C1

33
C15H17N
H 1.254 1.533 0.728
H -2.421 1.753 0.616
C -0.078 -0.350 -0.888
C -2.037 -1.046 0.393
C -0.603 -2.437 2.110
C -1.481 0.134 -0.436
C -1.410 1.372 0.462
H -2.768 -0.714 1.132
C 1.849 2.958 -0.667
H 0.919 -3.417 3.288
H -2.523 -1.791 -0.239
C -0.789 -1.614 1.016
H -1.437 -2.796 2.700
H 2.777 -2.557 1.911
C -0.501 2.464 -0.078
H -1.038 1.071 1.447
H 3.263 4.585 -1.369
H 0.778 -1.701 -2.344
N 1.589 -1.504 0.596
H -2.103 0.351 -1.306
C 0.707 -2.784 2.439
C 0.905 0.760 -1.244
H -0.579 -0.746 -2.961
H -0.855 2.818 -1.050
C 0.917 1.915 -0.241
C 0.335 -1.184 0.305
H 0.642 1.167 -2.225
H -0.873 -2.122 -1.888
C -0.200 -1.290 -2.094
C 1.755 -2.300 1.665
H 1.902 0.326 -1.327
C 2.598 3.825 -1.045
H -0.495 3.322 0.595
SMILES: C#C[C@H]1CC[C@@H]2Cc3cccnc3[C@]2(C)C1